# Enthalpies of homolysis, calculated (isolated molecules, 298.15 K, machine-learned potential, ±2 kJ/mol)

## CC(=O)c1cocc1S

bond: radicals formed; enthalpy of homolysis (kJ/mol)
C-C: methyl radical, [CH3] + O=[C]c1cocc1S; 359.6
C-C: acetyl radical, C[C]=O + Sc1[c]coc1; 447.7
C-S: CC(=O)c1[c]coc1 + sulfanyl radical, [SH]; 398.1
C-H: [CH2]C(=O)c1cocc1S + hydrogen atom, [H]; 405.4
C-H: CC(=O)c1[c]occ1S + hydrogen atom, [H]; 497.7
C-H: CC(=O)c1co[c]c1S + hydrogen atom, [H]; 508.0
S-H: CC(=O)c1cocc1[S] + hydrogen atom, [H]; 336.3

## CC(C)c1ccoc1

C-C: methyl radical, [CH3] + C[CH]c1ccoc1; 326.8
C-C: isopropyl radical, C[CH]C + [c]1ccoc1; 451.8
C-H: [CH2]C(C)c1ccoc1 + hydrogen atom, [H]; 426.4
C-H: C[C](C)c1ccoc1 + hydrogen atom, [H]; 363.7
C-H: CC(C)c1[c]coc1 + hydrogen atom, [H]; 499.6
C-H: CC(C)c1c[c]oc1 + hydrogen atom, [H]; 499.5
C-H: CC(C)c1[c]occ1 + hydrogen atom, [H]; 501.7